**Tautomeric equilibria (calculated, gas phase, 298.15 K, from a machine-learned potential, ±0.014 eV)**

| tautomer A | tautomer B | ΔH (A to B) (eV) | ΔG (A to B) (eV) |
| --- | --- | --- | --- |
| C=NCN=C(C)O | C=NCNC(C)=O | -0.461 | -0.500 |
| C=NCNC(=C)O | C=NCNC(C)=O | -1.023 | -1.061 |
| C=C(O)N(C)CCF | CC(=O)N(C)CCF | -1.063 | -1.093 |
| OC=CC=CBr | O=CCC=CBr | -0.180 | -0.186 |